## Calculated proton affinities (isolated molecules, 298.15 K, ±0.5 kcal/mol)

### C#CCCCOOC

{"ion_formed": "C#CCCCO[OH+]C", "atom": "O", "proton_affinity_kcal_per_mol": 196.4}
{"ion_formed": "C#CCCC[OH+]OC", "atom": "O", "proton_affinity_kcal_per_mol": 196.0}

### CC(=O)NCC(N)C=O

{"ion_formed": "CC(=O)NCC([NH3+])C=O", "atom": "N", "proton_affinity_kcal_per_mol": 227.8}

### CSC(C)C#N

{"ion_formed": "CSC(C)C#[NH+]", "atom": "N", "proton_affinity_kcal_per_mol": 190.7}
{"ion_formed": "C[SH+]C(C)C#N", "atom": "S", "proton_affinity_kcal_per_mol": 188.6}

### CCC=COCC1CO1

{"ion_formed": "CCC=COCC1C[OH+]1", "atom": "O", "proton_affinity_kcal_per_mol": 198.0}
{"ion_formed": "CCC=C[OH+]CC1CO1", "atom": "O", "proton_affinity_kcal_per_mol": 196.0}

### CC(=O)C(O)S(C)(=O)=O

{"ion_formed": "CC(=[OH+])C(O)S(C)(=O)=O", "atom": "O", "proton_affinity_kcal_per_mol": 192.5}
{"ion_formed": "CC(=O)C(O)S(C)(=O)=[OH+]", "atom": "O", "proton_affinity_kcal_per_mol": 192.0}
{"ion_formed": "CC(=O)C([OH2+])S(C)(=O)=O", "atom": "O", "proton_affinity_kcal_per_mol": 185.0}

### C#CC1CCCC1=O

{"ion_formed": "C#CC1CCCC1=[OH+]", "atom": "O", "proton_affinity_kcal_per_mol": 198.7}

### COC(=O)COCO

{"ion_formed": "COC(=[OH+])COCO", "atom": "O", "proton_affinity_kcal_per_mol": 207.3}
{"ion_formed": "COC(=O)C[OH+]CO", "atom": "O", "proton_affinity_kcal_per_mol": 196.5}